Deprotonation enthalpies, calculated (gas phase, 298.15 K, machine-learned potential, ±0.6 kcal/mol)

CSC(C=O)NC(=O)c1ccccc1

ion formed: atom; deprotonation enthalpy (kcal/mol)
CS[C-](C=O)NC(=O)c1ccccc1: C; 341.8
CSC(C=O)[N-]C(=O)c1ccccc1: N; 342.8

N#Cc1ccc(C2NC(=O)C2CN)cc1

N#Cc1ccc(C2[N-]C(=O)C2CN)cc1: N; 343.4
N#Cc1ccc(C2NC(=O)[C-]2CN)cc1: C; 359.5
N#Cc1ccc(C2NC(=O)C2C[NH-])cc1: N; 375.3